Computed reaction energies (isolated molecules, 298.15 K, ±3 kJ/mol)

reaction	type	reaction enthalpy (kJ/mol)	ΔG (kJ/mol)
COP(=O)(O)OCP(C)C + chlorine, ClCl ⇌ CP(C)COP(=O)(O)OCCl + hydrogen chloride, Cl	chlorination of a saturated carbon	-120.2	-115.8
COP(=O)(O)OCP(C)C + chlorine, ClCl ⇌ COP(=O)(O)OCP(C)CCl + hydrogen chloride, Cl	chlorination of a saturated carbon	-107.3	-104.4